**Computed conformers (isolated molecules, atoms numbered as in the SMILES, hydrogens last, machine-learned potential, ±0.4 kJ/mol)**

c1ccc(CS[C@H]2C[C@]34SCNC[C@H]3CC[C@H]4CO2)cc1:

conformer: shape, ΔE (kJ/mol)
1: C3-C4-C5-S6 -69°; C4-C5-S6-C7 -62°; C5-S6-C7-C8 161°; S6 on C7 axial; S10 on C9 axial; C14 on C9 equatorial; C16 on C17 equatorial; C8 on C9 axial; C17 on C9 equatorial; C15 on C14 axial, 0.0
2: C3-C4-C5-S6 -84°; C4-C5-S6-C7 173°; C5-S6-C7-C8 159°; S6 on C7 axial; S10 on C9 axial; C14 on C9 equatorial; C16 on C17 equatorial; C8 on C9 axial; C17 on C9 equatorial; C15 on C14 axial, 6.3
3: C3-C4-C5-S6 55°; C4-C5-S6-C7 81°; C5-S6-C7-C8 168°; S6 on C7 axial; S10 on C9 axial; C14 on C9 equatorial; C16 on C17 equatorial; C8 on C9 axial; C17 on C9 equatorial; C15 on C14 axial, 7.9
4: C3-C4-C5-S6 -135°; C4-C5-S6-C7 84°; C5-S6-C7-C8 -70°, 18.2

c1ccc(CS[C@H]2C[C@@]34SCNC[C@H]3CC[C@H]4CO2)cc1:

1: C3-C4-C5-S6 -108°; C4-C5-S6-C7 55°; C5-S6-C7-C8 154°; S6 on C7 equatorial; S10 on C9 axial; C14 on C9 equatorial; C16 on C17 axial; C8 on C9 axial; C17 on C9 equatorial; C15 on C14 equatorial, 0.0
2: C3-C4-C5-S6 106°; C4-C5-S6-C7 -57°; C5-S6-C7-C8 179°, 7.2
3: C3-C4-C5-S6 55°; C4-C5-S6-C7 68°; C5-S6-C7-C8 -78°, 9.1
4: C3-C4-C5-S6 -121°; C4-C5-S6-C7 85°; C5-S6-C7-C8 -173°, 14.1
5: C3-C4-C5-S6 -96°; C4-C5-S6-C7 178°; C5-S6-C7-C8 173°, 15.6

COC(=O)c1coc(-c2ccccc2)n1:

1: C1-O2-C3-O4 0°; O2-C3-C5-C6 180°; O7-C8-C9-C10 0°, 0.0
2: C1-O2-C3-O4 0°; O2-C3-C5-C6 0°; O7-C8-C9-C10 0°, 1.8
3: C1-O2-C3-O4 -172°; O2-C3-C5-C6 -171°; O7-C8-C9-C10 180°, 31.6

CC(C)[C@H](O)CCC(=O)O:

1: C1-C2-C4-O5 -178°; C2-C4-O5-H19 -80°; C2-C4-C6-C7 171°; C4-C6-C7-C8 -82°; C6-C7-C8-O9 -7°; hydrogen bond O5-H···O9 2.14 Å, 0.0
2: C1-C2-C4-O5 65°; C2-C4-O5-H19 -87°; C2-C4-C6-C7 177°; C4-C6-C7-C8 -82°; C6-C7-C8-O9 -9°; hydrogen bond O5-H···O9 2.14 Å, 2.1
3: C1-C2-C4-O5 178°; C2-C4-O5-H19 -163°; C2-C4-C6-C7 65°; C4-C6-C7-C8 79°; C6-C7-C8-O9 15°; hydrogen bond O5-H···O9 2.17 Å, 2.3
4: C1-C2-C4-O5 69°; C2-C4-O5-H19 -168°; C2-C4-C6-C7 -150°; C4-C6-C7-C8 -70°; C6-C7-C8-O9 10°; hydrogen bond O5-H···O9 1.89 Å, 2.7
5: C1-C2-C4-O5 179°; C2-C4-O5-H19 65°; C2-C4-C6-C7 178°; C4-C6-C7-C8 71°; C6-C7-C8-O9 10°, 3.0

CN[C@]1(N(O)CNc2cc(Cl)ccn2)CCNCO1:

1: C1-N2-C3-N4 -174°; N2-C3-N4-O5 54°; C3-N4-O5-H24 77°; C3-N4-C6-N7 -175°; N4-C6-N7-C8 167°; N2 on C3 equatorial; N4 on C3 axial, 0.0
2: C1-N2-C3-N4 -71°; N2-C3-N4-O5 176°; C3-N4-O5-H24 -70°; C3-N4-C6-N7 84°; N4-C6-N7-C8 -98°; N2 on C3 axial; N4 on C3 equatorial, 2.2
3: C1-N2-C3-N4 -53°; N2-C3-N4-O5 169°; C3-N4-O5-H24 -66°; C3-N4-C6-N7 70°; N4-C6-N7-C8 -108°; N2 on C3 axial; N4 on C3 equatorial, 7.8
4: C1-N2-C3-N4 175°; N2-C3-N4-O5 174°; C3-N4-O5-H24 -90°; C3-N4-C6-N7 38°; N4-C6-N7-C8 66°; hydrogen bond O5-H···N14 1.82 Å, 11.1
5: C1-N2-C3-N4 -171°; N2-C3-N4-O5 57°; C3-N4-O5-H24 -115°; C3-N4-C6-N7 51°; N4-C6-N7-C8 75°; N2 on C3 equatorial; N4 on C3 axial; hydrogen bond O5-H···N14 1.84 Å, 13.8